## Bond strengths (calculated, isolated molecules, 298.15 K, some bonds left out, from a machine-learned potential, ±0.5 kcal/mol)

### CSc1cnc(C=O)nc1

bond: radicals formed | bond dissociation enthalpy (kcal/mol)
C-H: CSc1[c]nc(C=O)nc1 + [H] | 105.6
C-H: [CH2]Sc1cnc(C=O)nc1 + [H] | 95.0
C-C: CSc1cn[c]nc1 + [CH]=O | 92.6
C-S: C[S] + O=Cc1nc[c]cn1 | 88.2
C-S: [CH3] + O=Cc1ncc([S])cn1 | 69.5

### ClCC1CCCCN1

C-H: ClCC1[CH]CCCN1 + [H] | 100.8
C-H: ClCC1CC[CH]CN1 + [H] | 100.6
C-H: ClCC1C[CH]CCN1 + [H] | 99.2
C-H: Cl[CH]C1CCCCN1 + [H] | 99.2
N-H: ClCC1CCCC[N]1 + [H] | 96.0
C-H: ClCC1CCC[CH]N1 + [H] | 92.2
C-H: ClC[C]1CCCCN1 + [H] | 89.0
C-Cl: [Cl] + [CH2]C1CCCCN1 | 86.4
C-C: [CH2]Cl + [CH]1CCCCN1 | 83.6

### N#Cc1ccncc1C(F)(F)F

C-C: [C]#N + FC(F)(F)c1[c]ccnc1 | 128.7
C-F: N#Cc1ccncc1[C](F)F + [F] | 116.7
C-H: N#Cc1[c]cncc1C(F)(F)F + [H] | 115.6
C-H: N#Cc1ccn[c]c1C(F)(F)F + [H] | 109.1
C-H: N#Cc1c[c]ncc1C(F)(F)F + [H] | 108.5
C-C: N#Cc1[c]cncc1 + F[C](F)F | 107.9

### CCN1CCC(NC(=O)c2cccc3c2CCCCS3)C1

C-H: CCN1CCC(NC(=O)c2[c]ccc3c2CCCCS3)C1 + [H] | 109.8
C-H: CCN1CCC(NC(=O)c2cc[c]c3c2CCCCS3)C1 + [H] | 109.4
C-H: CCN1CCC(NC(=O)c2c[c]cc3c2CCCCS3)C1 + [H] | 108.8
N-H: CCN1CCC([N]C(=O)c2cccc3c2CCCCS3)C1 + [H] | 104.1
C-H: [CH2]CN1CCC(NC(=O)c2cccc3c2CCCCS3)C1 + [H] | 98.3
C-H: CCN1CCC(NC(=O)c2cccc3c2C[CH]CCS3)C1 + [H] | 95.7
C-C: CCN1CCC(N[C]=O)C1 + [c]1cccc2c1CCCCS2 | 95.5
C-H: CCN1C[CH]C(NC(=O)c2cccc3c2CCCCS3)C1 + [H] | 95.5
C-H: CCN1CCC(NC(=O)c2cccc3c2CC[CH]CS3)C1 + [H] | 94.1
C-N: CCN1CCC([NH])C1 + O=[C]c1cccc2c1CCCCS2 | 92.4
C-H: C[CH]N1CCC(NC(=O)c2cccc3c2CCCCS3)C1 + [H] | 91.5
C-N: CCN1C[CH]CC1 + [NH]C(=O)c1cccc2c1CCCCS2 | 91.5
C-H: CCN1CC[C](NC(=O)c2cccc3c2CCCCS3)C1 + [H] | 89.9
C-H: CCN1CCC(NC(=O)c2cccc3c2CCC[CH]S3)C1 + [H] | 88.0
C-H: CCN1[CH]CC(NC(=O)c2cccc3c2CCCCS3)C1 + [H] | 87.5
C-H: CCN1[CH]C(NC(=O)c2cccc3c2CCCCS3)CC1 + [H] | 87.4
C-H: CCN1CCC(NC(=O)c2cccc3c2[CH]CCCS3)C1 + [H] | 86.0
C-C: [CH3] + [CH2]N1CCC(NC(=O)c2cccc3c2CCCCS3)C1 | 78.9
C-N: [CH2]C + O=C(NC1CC[N]C1)c1cccc2c1CCCCS2 | 76.0

### CCCC(=O)NCCl

N-H: CCCC(=O)[N]CCl + [H] | 109.4
C-H: [CH2]CCC(=O)NCCl + [H] | 101.7
C-H: C[CH]CC(=O)NCCl + [H] | 99.3
C-N: CCC[C]=O + [NH]CCl | 96.2
C-H: CCCC(=O)N[CH]Cl + [H] | 94.9
C-N: CCCC([NH])=O + [CH2]Cl | 94.9
C-H: CC[CH]C(=O)NCCl + [H] | 94.1
C-C: [CH3] + [CH2]CC(=O)NCCl | 90.0
C-C: [CH2]CC + O=[C]NCCl | 89.5
C-C: [CH2]C + [CH2]C(=O)NCCl | 87.5
C-Cl: [CH2]NC(=O)CCC + [Cl] | 78.4

### Fc1nonc1NCNC1CCSC1

C-F: [F] + [c]1nonc1NCNC1CCSC1 | 127.0
C-N: Fc1[c]non1 + [NH]CNC1CCSC1 | 112.0
C-H: Fc1nonc1NCNC1[CH]CSC1 + [H] | 99.6
N-H: Fc1nonc1NC[N]C1CCSC1 + [H] | 96.6
N-H: Fc1nonc1[N]CNC1CCSC1 + [H] | 94.6
C-H: Fc1nonc1NCNC1[CH]SCC1 + [H] | 92.5
C-H: Fc1nonc1NCN[C]1CCSC1 + [H] | 92.2
C-H: Fc1nonc1N[CH]NC1CCSC1 + [H] | 91.6
C-H: Fc1nonc1NCNC1C[CH]SC1 + [H] | 91.6
C-N: [NH]CNc1nonc1F + [CH]1CCSC1 | 84.3
C-N: [CH2]Nc1nonc1F + [NH]C1CCSC1 | 80.0
C-N: [NH]c1nonc1F + [CH2]NC1CCSC1 | 74.6

### OCc1cccc2ccc(F)cc12

C-F: OCc1cccc2cc[c]cc12 + [F] | 126.5
C-H: OCc1cccc2ccc(F)[c]c12 + [H] | 115.5
C-H: OCc1cccc2c[c]c(F)cc12 + [H] | 115.2
C-H: OCc1cccc2[c]cc(F)cc12 + [H] | 113.4
C-H: OCc1cc[c]c2ccc(F)cc12 + [H] | 113.2
C-H: OCc1c[c]cc2ccc(F)cc12 + [H] | 113.1
C-H: OCc1[c]ccc2ccc(F)cc12 + [H] | 112.7
O-H: [O]Cc1cccc2ccc(F)cc12 + [H] | 105.6
C-C: [CH2]O + Fc1ccc2ccc[c]c2c1 | 99.8
C-H: O[CH]c1cccc2ccc(F)cc12 + [H] | 82.8
C-O: [OH] + [CH2]c1cccc2ccc(F)cc12 | 80.5